Computed forces (±0.009 eV/Å), one bond to hydrogen stretched or pressed. Atoms in the order of the SMILES, hydrogens last

molecule           bond    relaxed length (Å)  length (Å)  force on H, away from its neighbour (eV/Å)  energy above the relaxed shape (eV)
CC(C)C(=O)/C=C\CO  C2–H13  1.10                1.42        -4.24                                       0.95